Stick-man cut from zinc sulfide, Zn13S13, computed

Root-mean-square spreads of the atoms along three axes (Å): as cut 6.2 × 2.0 × 1.2, relaxed 3.1 × 1.9 × 1.6

Energy released: 23.0 eV, ±2%